**Computed weakest bonds of unstable molecules (isolated molecules, 298.15 K, ±0.5 kcal/mol)**

molecule	weakest bond	bond dissociation enthalpy (kcal/mol)
O=C(O)C(CF)N[N+](=O)[O-]	N-N	49.5
CC(=O)OOC(=O)Cc1ccco1	O-O	34.7
Cc1cccc(C(=O)OO)c1	O-O	45.3